Bond strengths (computed, isolated molecules, 298.15 K, some bonds left out, machine-learned potential, ±0.5 kcal/mol):

CSc1cnc(C(C)C)nc1:

| bond | radicals formed | bond dissociation enthalpy (kcal/mol) |
| --- | --- | --- |
| C-S | [CH3] + CC(C)c1ncc([S])cn1 | 67.0 |
| C-C | C[CH]c1ncc(SC)cn1 + [CH3] | 76.8 |
| C-H | CSc1cnc([C](C)C)nc1 + [H] | 84.9 |
| C-S | C[S] + CC(C)c1nc[c]cn1 | 87.2 |
| C-H | [CH2]Sc1cnc(C(C)C)nc1 + [H] | 94.3 |
| C-C | CSc1cn[c]nc1 + C[CH]C | 101.0 |
| C-H | [CH2]C(C)c1ncc(SC)cn1 + [H] | 102.3 |
| C-H | CSc1[c]nc(C(C)C)nc1 + [H] | 105.0 |

CSc1cnc(C(F)(F)F)nc1:

| bond | radicals formed | bond dissociation enthalpy (kcal/mol) |
| --- | --- | --- |
| C-S | [CH3] + FC(F)(F)c1ncc([S])cn1 | 69.8 |
| C-S | C[S] + FC(F)(F)c1nc[c]cn1 | 88.3 |
| C-H | [CH2]Sc1cnc(C(F)(F)F)nc1 + [H] | 95.2 |
| C-C | CSc1cn[c]nc1 + F[C](F)F | 104.4 |
| C-H | CSc1[c]nc(C(F)(F)F)nc1 + [H] | 106.8 |
| C-F | CSc1cnc([C](F)F)nc1 + [F] | 117.2 |

CSc1cnc(C(N)=O)nc1:

| bond | radicals formed | bond dissociation enthalpy (kcal/mol) |
| --- | --- | --- |
| C-S | [CH3] + NC(=O)c1ncc([S])cn1 | 69.0 |
| C-S | C[S] + NC(=O)c1nc[c]cn1 | 88.1 |
| C-H | [CH2]Sc1cnc(C(N)=O)nc1 + [H] | 95.0 |
| C-C | CSc1cn[c]nc1 + N[C]=O | 97.4 |
| C-H | CSc1[c]nc(C(N)=O)nc1 + [H] | 105.5 |
| N-H | CSc1cnc(C([NH])=O)nc1 + [H] | 115.3 |

CSc1cnc(C2CC2)nc1:

| bond | radicals formed | bond dissociation enthalpy (kcal/mol) |
| --- | --- | --- |
| C-S | [CH3] + [S]c1cnc(C2CC2)nc1 | 66.3 |
| C-S | C[S] + [c]1cnc(C2CC2)nc1 | 87.4 |
| C-H | [CH2]Sc1cnc(C2CC2)nc1 + [H] | 94.2 |
| C-H | CSc1cnc([C]2CC2)nc1 + [H] | 102.2 |
| C-H | CSc1[c]nc(C2CC2)nc1 + [H] | 105.3 |
| C-H | CSc1cnc(C2[CH]C2)nc1 + [H] | 110.6 |
| C-C | CSc1cn[c]nc1 + [CH]1CC1 | 114.2 |

CSc1cnc(CN)nc1:

| bond | radicals formed | bond dissociation enthalpy (kcal/mol) |
| --- | --- | --- |
| C-S | [CH3] + NCc1ncc([S])cn1 | 67.3 |
| C-N | [CH2]c1ncc(SC)cn1 + [NH2] | 74.9 |
| C-H | CSc1cnc([CH]N)nc1 + [H] | 75.4 |
| C-S | C[S] + NCc1nc[c]cn1 | 87.4 |
| C-H | [CH2]Sc1cnc(CN)nc1 + [H] | 94.5 |
| C-C | CSc1cn[c]nc1 + [CH2]N | 95.4 |
| N-H | CSc1cnc(C[NH])nc1 + [H] | 99.9 |
| C-H | CSc1[c]nc(CN)nc1 + [H] | 105.4 |

CSc1cnc(CO)nc1:

| bond | radicals formed | bond dissociation enthalpy (kcal/mol) |
| --- | --- | --- |
| C-S | [CH3] + OCc1ncc([S])cn1 | 67.9 |
| C-H | CSc1cnc([CH]O)nc1 + [H] | 79.6 |
| C-O | [CH2]c1ncc(SC)cn1 + [OH] | 84.5 |
| C-S | C[S] + OCc1nc[c]cn1 | 87.8 |
| C-H | [CH2]Sc1cnc(CO)nc1 + [H] | 94.7 |
| C-C | CSc1cn[c]nc1 + [CH2]O | 100.7 |
| C-H | CSc1[c]nc(CO)nc1 + [H] | 106.0 |
| O-H | CSc1cnc(C[O])nc1 + [H] | 109.2 |

CSc1cnc(Cl)nc1:

| bond | radicals formed | bond dissociation enthalpy (kcal/mol) |
| --- | --- | --- |
| C-S | [CH3] + [S]c1cnc(Cl)nc1 | 68.0 |
| C-S | C[S] + Clc1nc[c]cn1 | 88.0 |
| C-Cl | CSc1cn[c]nc1 + [Cl] | 93.8 |
| C-H | [CH2]Sc1cnc(Cl)nc1 + [H] | 94.7 |
| C-H | CSc1[c]nc(Cl)nc1 + [H] | 106.6 |

CSc1cnc(F)nc1:

| bond | radicals formed | bond dissociation enthalpy (kcal/mol) |
| --- | --- | --- |
| C-S | [CH3] + Fc1ncc([S])cn1 | 67.3 |
| C-S | C[S] + Fc1nc[c]cn1 | 87.7 |
| C-H | [CH2]Sc1cnc(F)nc1 + [H] | 94.1 |
| C-H | CSc1[c]nc(F)nc1 + [H] | 106.8 |
| C-F | CSc1cn[c]nc1 + [F] | 128.9 |